# Conformers, computed (gas phase, atoms numbered as in the SMILES, hydrogens last, ±0.004 eV)

## C=C[C@H](C)N/C=C/SC

conformer: shape | ΔE (eV)
1: C1-C2-C3-C4 -116°; C2-C3-N5-C6 -67°; C3-N5-C6-C7 -13°; C6-C7-S8-C9 -116° | 0.000
2: C1-C2-C3-C4 136°; C2-C3-N5-C6 -165°; C3-N5-C6-C7 13°; C6-C7-S8-C9 -109° | 0.018
3: C1-C2-C3-C4 -7°; C2-C3-N5-C6 -70°; C3-N5-C6-C7 -13°; C6-C7-S8-C9 -114° | 0.022
4: C1-C2-C3-C4 -123°; C2-C3-N5-C6 -63°; C3-N5-C6-C7 149°; C6-C7-S8-C9 115° | 0.035

## C=C[C@H](C)N/C=C\SC

1: C1-C2-C3-C4 118°; C2-C3-N5-C6 -73°; C3-N5-C6-C7 149°; C6-C7-S8-C9 -123° | 0.000
2: C1-C2-C3-C4 -1°; C2-C3-N5-C6 -72°; C3-N5-C6-C7 147°; C6-C7-S8-C9 -116° | 0.052

## CC(=O)O/C(CS)=N/O

1: C1-C2-O4-C5 -179°; C2-O4-C5-C6 70°; O4-C5-C6-S7 92°; C5-C6-S7-H15 65°; C5-N8-O9-H16 -178° | 0.000
2: C1-C2-O4-C5 176°; C2-O4-C5-C6 -62°; O4-C5-C6-S7 -21°; C5-C6-S7-H15 84°; C5-N8-O9-H16 -178° | 0.034
3: C1-C2-O4-C5 -177°; C2-O4-C5-C6 63°; O4-C5-C6-S7 -117°; C5-C6-S7-H15 66°; C5-N8-O9-H16 -178° | 0.054
4: C1-C2-O4-C5 -171°; C2-O4-C5-C6 63°; O4-C5-C6-S7 34°; C5-C6-S7-H15 -173°; C5-N8-O9-H16 178° | 0.075

16
CC(=O)O/C(CS)=N/O conformer 1, 0.000 eV
C 1.908 -1.976 1.110
C 1.108 -1.209 0.107
O 0.920 -1.501 -1.040
O 0.595 -0.077 0.675
C -0.178 0.704 -0.162
C -1.509 0.194 -0.587
S -2.827 0.739 0.543
N 0.314 1.852 -0.402
O -0.595 2.617 -1.148
H 2.753 -1.371 1.432
H 1.297 -2.184 1.985
H 2.258 -2.898 0.661
H -1.518 -0.891 -0.564
H -1.726 0.528 -1.597
H -2.695 2.041 0.271
H -0.105 3.431 -1.284

16
CC(=O)O/C(CS)=N/O conformer 2, 0.034 eV
C 2.449 -1.148 0.390
C 1.275 -0.228 0.478
O 0.951 0.435 1.425
O 0.581 -0.233 -0.693
C -0.577 0.511 -0.713
C -1.716 0.183 0.206
S -1.747 -1.501 0.862
N -0.585 1.414 -1.608
O -1.821 2.074 -1.629
H 3.064 -0.877 -0.465
H 3.024 -1.087 1.307
H 2.092 -2.164 0.234
H -2.640 0.314 -0.354
H -1.732 0.895 1.027
H -0.914 -1.280 1.883
H -1.703 2.694 -2.352

16
CC(=O)O/C(CS)=N/O conformer 3, 0.054 eV
C -2.122 -1.767 0.698
C -1.062 -0.712 0.689
O -0.571 -0.191 1.652
O -0.700 -0.415 -0.588
C 0.321 0.506 -0.766
C 1.683 0.188 -0.243
S 2.281 1.310 1.053
N -0.013 1.486 -1.503
O 1.099 2.284 -1.776
H -2.516 -1.870 1.703
H -2.912 -1.509 -0.002
H -1.686 -2.710 0.375
H 1.714 -0.840 0.106
H 2.394 0.304 -1.060
H 1.374 0.945 1.963
H 0.716 2.991 -2.301

16
CC(=O)O/C(CS)=N/O conformer 4, 0.075 eV
C -2.176 -1.500 0.887
C -1.382 -0.317 0.438
O -1.494 0.813 0.816
O -0.460 -0.696 -0.502
C 0.458 0.268 -0.864
C 1.397 0.781 0.178
S 1.816 -0.563 1.335
N 0.439 0.565 -2.099
O 1.452 1.478 -2.413
H -2.552 -2.045 0.025
H -1.519 -2.166 1.445
H -2.991 -1.167 1.518
H 0.909 1.586 0.724
H 2.287 1.155 -0.315
H 2.482 0.221 2.187
H 1.334 1.586 -3.359

## CC(=O)O/C(CS)=N\O

1: C1-C2-O4-C5 176°; C2-O4-C5-C6 110°; O4-C5-C6-S7 -61°; C5-C6-S7-H15 -54°; C5-N8-O9-H16 177° | 0.000
2: C1-C2-O4-C5 178°; C2-O4-C5-C6 -70°; O4-C5-C6-S7 -61°; C5-C6-S7-H15 -64°; C5-N8-O9-H16 -179° | 0.030
3: C1-C2-O4-C5 -170°; C2-O4-C5-C6 -104°; O4-C5-C6-S7 -63°; C5-C6-S7-H15 64°; C5-N8-O9-H16 -178° | 0.044
4: C1-C2-O4-C5 172°; C2-O4-C5-C6 -43°; O4-C5-C6-S7 -47°; C5-C6-S7-H15 90°; C5-N8-O9-H16 180° | 0.053
5: C1-C2-O4-C5 169°; C2-O4-C5-C6 -52°; O4-C5-C6-S7 -50°; C5-C6-S7-H15 151°; C5-N8-O9-H16 -180° | 0.091

16
CC(=O)O/C(CS)=N\O conformer 1, 0.000 eV
C -0.506 -1.778 1.813
C 0.045 -1.080 0.612
O 0.694 -1.558 -0.268
O -0.329 0.245 0.632
C 0.177 1.034 -0.371
C -0.789 1.507 -1.395
S -1.574 0.142 -2.299
N 1.389 1.413 -0.424
O 2.141 0.893 0.626
H -1.592 -1.728 1.788
H -0.167 -1.272 2.714
H -0.179 -2.811 1.810
H -1.612 2.031 -0.910
H -0.284 2.189 -2.071
H -0.435 -0.447 -2.682
H 3.021 1.218 0.426

16
CC(=O)O/C(CS)=N\O conformer 2, 0.030 eV
C -1.898 -1.330 1.319
C -1.299 -0.218 0.521
O -1.883 0.683 -0.012
O 0.059 -0.351 0.474
C 0.745 0.589 -0.260
C 0.619 0.575 -1.742
S 1.207 -0.979 -2.477
N 1.560 1.396 0.290
O 1.567 1.270 1.677
H -2.975 -1.210 1.352
H -1.483 -1.316 2.324
H -1.636 -2.283 0.865
H -0.429 0.653 -2.023
H 1.159 1.423 -2.150
H 2.481 -0.843 -2.093
H 2.206 1.940 1.934

16
CC(=O)O/C(CS)=N\O conformer 3, 0.044 eV
C 0.616 -1.740 -1.771
C -0.277 -0.871 -0.948
O -1.469 -0.800 -1.006
O 0.469 -0.119 -0.073
C -0.251 0.560 0.887
C -0.417 2.018 0.681
S 1.161 2.919 0.691
N -0.715 -0.008 1.925
O -0.463 -1.378 1.915
H 1.458 -1.167 -2.149
H 0.047 -2.173 -2.586
H 1.008 -2.531 -1.134
H -0.938 2.200 -0.258
H -1.007 2.425 1.498
H 1.666 2.330 -0.397
H -0.888 -1.667 2.725

16
CC(=O)O/C(CS)=N\O conformer 4, 0.053 eV
C -1.747 -1.298 1.277
C -1.133 -0.491 0.178
O -1.513 -0.424 -0.957
O -0.050 0.185 0.655
C 0.768 0.866 -0.211
C 1.195 0.270 -1.513
S 1.796 -1.437 -1.369
N 1.271 1.984 0.133
O 0.785 2.427 1.362
H -1.039 -2.064 1.589
H -2.662 -1.755 0.921
H -1.943 -0.660 2.135
H 2.020 0.872 -1.882
H 0.387 0.293 -2.234
H 0.609 -2.023 -1.556
H 1.256 3.256 1.472

## COC(=O)[C@]1(S)SCCC[C@H]1[C@H](C)[C@](C)(C[N+](=O)[O-])OC(F)(F)F

1: C1-O2-C3-O4 3°; O2-C3-C5-S6 -168°; C3-C5-S6-H28 -36°; C10-C11-C12-C13 28°; C11-C12-C14-C15 56°; C3 on C5 equatorial; S6 on C5 axial; C12 on C11 equatorial | 0.000
2: C1-O2-C3-O4 -2°; O2-C3-C5-S6 -82°; C3-C5-S6-H28 -57°; C10-C11-C12-C13 26°; C11-C12-C14-C15 59°; C3 on C5 axial; S6 on C5 equatorial; C12 on C11 axial | 0.158
3: C1-O2-C3-O4 -3°; O2-C3-C5-S6 -44°; C3-C5-S6-H28 69°; C10-C11-C12-C13 10°; C11-C12-C14-C15 -159°; C3 on C5 equatorial; S6 on C5 axial; C12 on C11 equatorial | 0.161
4: C1-O2-C3-O4 3°; O2-C3-C5-S6 24°; C3-C5-S6-H28 -58°; C10-C11-C12-C13 31°; C11-C12-C14-C15 56° | 0.170
5: C1-O2-C3-O4 0°; O2-C3-C5-S6 -177°; C3-C5-S6-H28 -38°; C10-C11-C12-C13 29°; C11-C12-C14-C15 56°; C3 on C5 equatorial; S6 on C5 axial; C12 on C11 equatorial | 0.173

## COC(=O)[C@]1(S)SCCC[C@H]1[C@H](C)[C@@](C)(C[N+](=O)[O-])OC(F)(F)F

1: C1-O2-C3-O4 3°; O2-C3-C5-S6 -24°; C3-C5-S6-H28 -55°; C10-C11-C12-C13 22°; C11-C12-C14-C15 59°; C3 on C5 equatorial; S6 on C5 axial; C12 on C11 equatorial | 0.000
2: C1-O2-C3-O4 1°; O2-C3-C5-S6 -23°; C3-C5-S6-H28 39°; C10-C11-C12-C13 26°; C11-C12-C14-C15 58° | 0.066
3: C1-O2-C3-O4 4°; O2-C3-C5-S6 71°; C3-C5-S6-H28 -61°; C10-C11-C12-C13 54°; C11-C12-C14-C15 -175° | 0.145
4: C1-O2-C3-O4 2°; O2-C3-C5-S6 171°; C3-C5-S6-H28 -3°; C10-C11-C12-C13 31°; C11-C12-C14-C15 59° | 0.182
5: C1-O2-C3-O4 -3°; O2-C3-C5-S6 -82°; C3-C5-S6-H28 -63°; C10-C11-C12-C13 52°; C11-C12-C14-C15 89°; C3 on C5 axial; S6 on C5 equatorial; C12 on C11 axial | 0.251